Relaxed molecules, calculated positions (Å). Atoms in the order of the SMILES, hydrogens last

atom x y z
C1 1.354 -3.251 -1.926
C2 0.592 -2.616 -1.036
C3 -0.088 -1.307 -1.286
C4 0.445 -0.221 -0.360
C5 -0.232 1.109 -0.563
O6 -0.923 1.366 -1.520
C7 0.100 2.199 0.419
C8 -0.452 2.395 1.614
O9 -0.173 3.395 2.448
N10 -1.486 1.484 2.136
O11 -1.928 1.763 3.247
O12 -1.832 0.538 1.455
H13 1.513 -2.846 -2.917
H14 1.829 -4.192 -1.691
H15 0.454 -3.054 -0.053
H16 -1.162 -1.403 -1.121
H17 0.047 -1.003 -2.323
H18 1.515 -0.061 -0.530
H19 0.346 -0.508 0.688
H20 0.828 2.933 0.098
H21 -0.750 3.281 3.220

Bonds of each atom but hydrogen, with their lengths:
C1: C2 1.333, H13 1.082, H14 1.080
C2: C1 1.333, C3 1.496, H15 1.085
C3: C2 1.496, C4 1.523, H16 1.091, H17 1.089
C4: C3 1.523, C5 1.506, H18 1.095, H19 1.091
C5: C4 1.506, O6 1.208, C7 1.504
O6: C5 1.208
C7: C5 1.504, C8 1.331, H20 1.082
C8: C7 1.331, O9 1.332, N10 1.474
O9: C8 1.332, H21 0.971
N10: C8 1.474, O11 1.228, O12 1.216
O11: N10 1.228
O12: N10 1.216

Double bonds: C1=C2, C5=O6, C7=C8, N10=O11

SMILES: C=CCCC(=O)/C=C(/O)[N+](=O)[O-]


atom x y z
C1 -2.751 -0.945 -2.307
C2 -1.473 -0.254 -1.990
O3 -0.697 -0.062 -3.047
C4 -1.114 0.157 -0.742
C5 0.146 0.825 -0.519
O6 0.939 1.053 -1.444
C7 0.511 1.212 0.892
C8 0.857 -0.014 1.706
C9 1.908 0.086 2.773
C10 2.196 -0.659 1.497
H11 -2.538 -1.896 -2.793
H12 -3.327 -0.340 -3.006
H13 -3.338 -1.118 -1.410
H14 0.112 0.405 -2.707
H15 -1.782 -0.022 0.086
H16 1.371 1.878 0.839
H17 -0.320 1.748 1.354
H18 0.032 -0.683 1.908
H19 2.384 1.045 2.911
H20 1.770 -0.489 3.676
H21 2.255 -1.736 1.541
H22 2.856 -0.193 0.781

Bonds of each atom but hydrogen, with their lengths:
C1: C2 1.487, H11 1.089, H12 1.089, H13 1.086
C2: C1 1.487, O3 1.325, C4 1.362
O3: C2 1.325, H14 0.994
C4: C2 1.362, C5 1.443, H15 1.079
C5: C4 1.443, O6 1.240, C7 1.508
O6: C5 1.240
C7: C5 1.508, C8 1.512, H16 1.089, H17 1.091
C8: C7 1.512, C9 1.501, C10 1.501, H18 1.081
C9: C8 1.501, C10 1.505, H19 1.079, H20 1.079
C10: C8 1.501, C9 1.505, H21 1.080, H22 1.080

Double bonds: C2=C4, C5=O6

SMILES: C/C(O)=C/C(=O)CC1CC1


atom x y z
N1 0.934 0.492 -6.358
C2 0.645 0.026 -5.338
C3 0.287 -0.545 -4.072
C4 -1.028 -0.455 -3.613
C5 -1.363 -1.003 -2.383
C6 -0.405 -1.641 -1.597
C7 -0.766 -2.191 -0.250
C8 -0.540 -1.234 0.885
O9 -0.883 -1.827 2.062
C10 -0.089 0.023 0.769
C11 0.127 0.945 1.894
C12 -0.287 2.279 1.789
C13 -0.097 3.169 2.836
C14 0.513 2.748 4.014
C15 0.943 1.432 4.129
C16 0.757 0.540 3.078
C17 0.905 -1.729 -2.070
C18 1.256 -1.186 -3.298
H19 -1.773 0.039 -4.219
H20 -2.382 -0.930 -2.025
H21 -1.815 -2.491 -0.231
H22 -0.184 -3.093 -0.040
H23 -0.825 -1.171 2.767
H24 0.084 0.401 -0.229
H25 -0.763 2.611 0.876
H26 -0.426 4.194 2.735
H27 0.663 3.442 4.829
H28 1.439 1.099 5.030
H29 1.146 -0.467 3.158
H30 1.656 -2.220 -1.467
H31 2.271 -1.255 -3.661

Bonds of each atom but hydrogen, with their lengths:
N1: C2 1.158
C2: N1 1.158, C3 1.434
C3: C2 1.434, C4 1.396, C18 1.396
C4: C3 1.396, C5 1.388, H19 1.080
C5: C4 1.388, C6 1.394, H20 1.083
C6: C5 1.394, C7 1.499, C17 1.396
C7: C6 1.499, C8 1.502, H21 1.091, H22 1.094
C8: C7 1.502, O9 1.362, C10 1.340
O9: C8 1.362, H23 0.965
C10: C8 1.340, C11 1.470, H24 1.081
C11: C10 1.470, C12 1.401, C16 1.401
C12: C11 1.401, C13 1.387, H25 1.082
C13: C12 1.387, C14 1.392, H26 1.081
C14: C13 1.392, C15 1.389, H27 1.081
C15: C14 1.389, C16 1.391, H28 1.081
C16: C11 1.401, C15 1.391, H29 1.082
C17: C6 1.396, C18 1.388, H30 1.081
C18: C3 1.396, C17 1.388, H31 1.080

Double bond: C8=C10
Triple bond: N1#C2
Aromatic bonds: C3:C4, C3:C18, C4:C5, C5:C6, C6:C17, C11:C12, C11:C16, C12:C13, C13:C14, C14:C15, C15:C16, C17:C18

SMILES: N#Cc1ccc(C/C(O)=C/c2ccccc2)cc1